**Conformers (calculated, isolated molecules, atoms numbered as in the SMILES, hydrogens last, ±0.4 kJ/mol)**

CC(C)[C@H]1COC(=O)[C@H]1c1ccc(Cl)cc1:

conformer	shape	relative energy (kJ/mol)
1	C1-C2-C4-C5 52°; C7-C9-C10-C11 -139°	0.00
2	C1-C2-C4-C5 -51°; C7-C9-C10-C11 -167°	1.70
3	C1-C2-C4-C5 39°; C7-C9-C10-C11 -152°	8.82
4	C1-C2-C4-C5 172°; C7-C9-C10-C11 -163°	9.22
5	C1-C2-C4-C5 -39°; C7-C9-C10-C11 -154°	9.74

CC(C)[C@H]1COC(=O)[C@@H]1c1ccc(Cl)cc1:

conformer	shape	relative energy (kJ/mol)
1	C1-C2-C4-C5 57°; C7-C9-C10-C11 -62°	0.00
2	C1-C2-C4-C5 -73°; C7-C9-C10-C11 -56°	3.59
3	C1-C2-C4-C5 -60°; C7-C9-C10-C11 -25°	4.00
4	C1-C2-C4-C5 -54°; C7-C9-C10-C11 158°	4.86

CCO[C@H]1CCC[C@H](Sc2ccccc2F)CC[C@H]1F:

conformer	shape	relative energy (kJ/mol)
1	C1-C2-O3-C4 -180°; C2-O3-C4-C5 78°; C7-C8-S9-C10 53°; C8-S9-C10-C11 -121°	0.00
2	C1-C2-O3-C4 -180°; C2-O3-C4-C5 153°; C7-C8-S9-C10 62°; C8-S9-C10-C11 -115°	3.36
3	C1-C2-O3-C4 -180°; C2-O3-C4-C5 78°; C7-C8-S9-C10 64°; C8-S9-C10-C11 23°	4.47
4	C1-C2-O3-C4 166°; C2-O3-C4-C5 -65°; C7-C8-S9-C10 176°; C8-S9-C10-C11 -84°	5.54
5	C1-C2-O3-C4 179°; C2-O3-C4-C5 155°; C7-C8-S9-C10 58°; C8-S9-C10-C11 45°	6.34